**Calculated electron affinities of radicals (gas phase, 298.15 K, from a machine-learned potential, ±0.6 kcal/mol)**

radical: anion; electron affinity (kcal/mol)
[CH2]S(=O)(=O)C(C)(C)Cc1ccccc1: [CH2-]S(=O)(=O)C(C)(C)Cc1ccccc1; 54.7